Tautomers (calculated, gas phase, 298.15 K, machine-learned potential, ±0.4 kcal/mol)

tautomer A	tautomer B	ΔH (A to B) (kcal/mol)	ΔG (A to B) (kcal/mol)	B at equilibrium (%)
C=CCC1C(=O)NC(=O)C1Cc1ccccc1	C=CCC1C(=O)NC(O)=C1Cc1ccccc1	22.7	22.0	<1
C=CCC1C(=O)NC(=O)C1Cc1ccccc1	C=CCC1C(O)=NC(O)=C1Cc1ccccc1	33.4	32.8	<1
C=CCC1C(=O)NC(=O)C1Cc1ccccc1	C=CCC1=C(O)N=C(O)C1Cc1ccccc1	33.5	33.2	<1
C=CCC1C(=O)NC(=O)C1Cc1ccccc1	C=CCc1c(O)[nH]c(O)c1Cc1ccccc1	36.9	35.6	<1
C=C(O)CNC(C)=O	CC(=O)CN=C(C)O	3.4	3.6	<1
C=C(O)CNC(C)=O	C=C(O)NC=C(C)O	22.2	22.2	<1
C=C(O)CNC(C)=O	CC(=O)NC=C(C)O	-3.5	-3.4	>99
C=C(O)CNC(C)=O	C=C(O)CNC(=C)O	26.6	27.1	<1
O=CC1CNC(F)C1	OC=C1CNC(F)C1	8.3	8.3	<1
C=CCC(=O)NCSC	C=CC=C(O)NCSC	20.3	21.0	<1
C=CCC(=O)NCSC	C=CCC(O)=NCSC	13.6	13.9	<1